**Conformers of C=C[C@H](O/C=C\C(C)=O)C(=O)OC, computed (isolated molecules, atoms numbered as in the SMILES, hydrogens last, from a machine-learned potential, ±0.1 kcal/mol)**

conformer: shape | relative energy (kcal/mol)
1: C1-C2-C3-O4 4°; C2-C3-O4-C5 170°; C3-O4-C5-C6 177°; C5-C6-C7-C8 1°; C2-C3-C10-O11 117° | 0.00
2: C1-C2-C3-O4 -131°; C2-C3-O4-C5 173°; C3-O4-C5-C6 177°; C5-C6-C7-C8 -4°; C2-C3-C10-O11 99° | 0.78
3: C1-C2-C3-O4 -133°; C2-C3-O4-C5 171°; C3-O4-C5-C6 157°; C5-C6-C7-C8 -2°; C2-C3-C10-O11 -97° | 0.83
4: C1-C2-C3-O4 -131°; C2-C3-O4-C5 172°; C3-O4-C5-C6 163°; C5-C6-C7-C8 -3°; C2-C3-C10-O11 -104° | 0.83
5: C1-C2-C3-O4 -11°; C2-C3-O4-C5 -66°; C3-O4-C5-C6 179°; C5-C6-C7-C8 2°; C2-C3-C10-O11 121° | 0.88